Bond strengths of C#CCNC[N+](=O)[O-], computed (isolated molecules, 298.15 K, machine-learned potential, ±0.02 eV)

bond: radicals formed; bond dissociation enthalpy (eV)
C-N: C#CCN[CH2] + O=[N+][O-]; 2.524
C-N: C#C[CH2] + [NH]C[N+](=O)[O-]; 3.160
C-H: C#C[CH]NC[N+](=O)[O-] + [H]; 3.588
C-H: C#CCN[CH][N+](=O)[O-] + [H]; 3.716
C-N: C#CC[NH] + [CH2][N+](=O)[O-]; 3.810
N-H: C#CC[N]C[N+](=O)[O-] + [H]; 4.438
C-C: [C]#C + [CH2]NC[N+](=O)[O-]; 5.104
C-H: [C]#CCNC[N+](=O)[O-] + [H]; 5.795